# Tautomeric equilibria, calculated (isolated molecules, 298.15 K, ±0.013 to 0.03 eV)

| tautomer A | tautomer B | ΔH (A to B) (eV) | ΔG (A to B) (eV) | B at equilibrium (%) |
| --- | --- | --- | --- | --- |
| CC(=O)Oc1ccncc1N | C=C(O)Oc1ccncc1N | 1.064 | 1.071 | <1 |
| COc1ccc2c(OC(C)=O)c[nH]c2c1 | C=C(O)Oc1c[nH]c2cc(OC)ccc12 | 1.187 | 1.201 | <1 |
| COC(=O)CN(C=O)CC=O | COC(O)=CN(C=O)C=CO | 1.141 | 1.184 | <1 |
| COC(=O)CN(C=O)CC=O | COC(=O)CN(C=O)C=CO | 0.196 | 0.229 | <1 |
| COC(=O)CN(C=O)CC=O | COC(O)=CN(C=O)CC=O | 0.956 | 0.965 | <1 |
| COC1CCN(OC(C)=O)C1 | C=C(O)ON1CCC(OC)C1 | 0.924 | 0.968 | <1 |
| CSCC(=N)O | CSC=C(N)O | 0.347 | 0.331 | <1 |
| CSCC(=N)O | CSCC(N)=O | -0.519 | -0.538 | >99 |
| Nc1ccc(CC(=O)Cc2ccccc2)cc1 | Nc1ccc(CC(O)=Cc2ccccc2)cc1 | 0.368 | 0.365 | <1 |
| Nc1ccc(CC(=O)Cc2ccccc2)cc1 | Nc1ccc(C=C(O)Cc2ccccc2)cc1 | 0.359 | 0.347 | <1 |